Calculated bond strengths of C=Cc1ccc(P(C)(C)=O)o1 (isolated molecules, 298.15 K, ±0.5 kcal/mol):

{"bond": "C-C", "radicals_formed": "vinyl radical, [CH]=C + CP(C)(=O)c1cc[c]o1", "bond_dissociation_enthalpy_kcal_per_mol": 126.0}
{"bond": "C-H", "radicals_formed": "C=Cc1c[c]c(P(C)(C)=O)o1 + hydrogen atom, [H]", "bond_dissociation_enthalpy_kcal_per_mol": 121.2}
{"bond": "C-H", "radicals_formed": "C=Cc1[c]cc(P(C)(C)=O)o1 + hydrogen atom, [H]", "bond_dissociation_enthalpy_kcal_per_mol": 120.0}
{"bond": "C-H", "radicals_formed": "[CH]=Cc1ccc(P(C)(C)=O)o1 + hydrogen atom, [H]", "bond_dissociation_enthalpy_kcal_per_mol": 112.7}
{"bond": "C-P", "radicals_formed": "C=Cc1cc[c]o1 + C[P](C)=O", "bond_dissociation_enthalpy_kcal_per_mol": 104.7}
{"bond": "C-H", "radicals_formed": "C=[C]c1ccc(P(C)(C)=O)o1 + hydrogen atom, [H]", "bond_dissociation_enthalpy_kcal_per_mol": 104.0}
{"bond": "C-H", "radicals_formed": "[CH2]P(C)(=O)c1ccc(C=C)o1 + hydrogen atom, [H]", "bond_dissociation_enthalpy_kcal_per_mol": 103.1}
{"bond": "C-P", "radicals_formed": "C=Cc1ccc([P](C)=O)o1 + methyl radical, [CH3]", "bond_dissociation_enthalpy_kcal_per_mol": 85.8}